Computed bond dissociation enthalpy by substituent (gas phase, 298.15 K, ±0.02 eV)

{"substituent": "aminomethyl", "molecule": "CC(C)(C=O)CCN", "product": "C[C](C)C=O + [CH2]CN", "bond_dissociation_enthalpy_ev": 3.288}
{"substituent": "phenyl", "molecule": "CC(C)(C=O)Cc1ccccc1", "product": "C[C](C)C=O + [CH2]c1ccccc1", "bond_dissociation_enthalpy_ev": 2.766}
{"substituent": "methylthio", "molecule": "CSCC(C)(C)C=O", "product": "[CH2]SC + C[C](C)C=O", "bond_dissociation_enthalpy_ev": 2.921}
{"substituent": "methoxycarbonyl", "molecule": "COC(=O)CC(C)(C)C=O", "product": "[CH2]C(=O)OC + C[C](C)C=O", "bond_dissociation_enthalpy_ev": 3.118}
{"substituent": "amino", "molecule": "CC(C)(C=O)CN", "product": "C[C](C)C=O + [CH2]N", "bond_dissociation_enthalpy_ev": 3.021}
{"substituent": "ethynyl", "molecule": "C#CCC(C)(C)C=O", "product": "C#C[CH2] + C[C](C)C=O", "bond_dissociation_enthalpy_ev": 2.843}
{"substituent": "fluoro", "molecule": "CC(C)(C=O)CF", "product": "C[C](C)C=O + [CH2]F", "bond_dissociation_enthalpy_ev": 3.367}
{"substituent": "carbamoyl", "molecule": "CC(C)(C=O)CC(N)=O", "product": "C[C](C)C=O + [CH2]C(N)=O", "bond_dissociation_enthalpy_ev": 3.218}
{"substituent": "dimethylamino", "molecule": "CN(C)CC(C)(C)C=O", "product": "[CH2]N(C)C + C[C](C)C=O", "bond_dissociation_enthalpy_ev": 2.882}
{"substituent": "mercapto", "molecule": "CC(C)(C=O)CS", "product": "C[C](C)C=O + [CH2]S", "bond_dissociation_enthalpy_ev": 3.039}
{"substituent": "chloro", "molecule": "CC(C)(C=O)CCl", "product": "C[C](C)C=O + [CH2]Cl", "bond_dissociation_enthalpy_ev": 3.235}
{"substituent": "ethyl", "molecule": "CCCC(C)(C)C=O", "product": "[CH2]CC + C[C](C)C=O", "bond_dissociation_enthalpy_ev": 3.264}
{"substituent": "acetyl", "molecule": "CC(=O)CC(C)(C)C=O", "product": "[CH2]C(C)=O + C[C](C)C=O", "bond_dissociation_enthalpy_ev": 3.055}
{"substituent": "vinyl", "molecule": "C=CCC(C)(C)C=O", "product": "[CH2]C=C + C[C](C)C=O", "bond_dissociation_enthalpy_ev": 2.651}
{"substituent": "methoxy", "molecule": "COCC(C)(C)C=O", "product": "[CH2]OC + C[C](C)C=O", "bond_dissociation_enthalpy_ev": 3.162}
{"substituent": "trifluoromethyl", "molecule": "CC(C)(C=O)CC(F)(F)F", "product": "C[C](C)C=O + [CH2]C(F)(F)F", "bond_dissociation_enthalpy_ev": 3.334}
{"substituent": "H", "molecule": "CC(C)(C)C=O", "product": "[CH3] + C[C](C)C=O", "bond_dissociation_enthalpy_ev": 3.311}
{"substituent": "benzyl", "molecule": "CC(C)(C=O)CCc1ccccc1", "product": "C[C](C)C=O + [CH2]Cc1ccccc1", "bond_dissociation_enthalpy_ev": 3.293}
{"substituent": "methyl", "molecule": "CCC(C)(C)C=O", "product": "[CH2]C + C[C](C)C=O", "bond_dissociation_enthalpy_ev": 3.248}
{"substituent": "bromo", "molecule": "CC(C)(C=O)CBr", "product": "C[C](C)C=O + [CH2]Br", "bond_dissociation_enthalpy_ev": 3.284}

{"substituent": "acetoxy", "molecule": "CC(=O)OCOc1cccc(Cl)c1", "product": "CC(=O)OCOc1[c]ccc(Cl)c1 + [H]", "bond_dissociation_enthalpy_ev": 4.940}
{"substituent": "cyclopropyl", "molecule": "Clc1cccc(OCC2CC2)c1", "product": "Clc1cc[c]c(OCC2CC2)c1 + [H]", "bond_dissociation_enthalpy_ev": 4.914}
{"substituent": "carbamoyl", "molecule": "NC(=O)COc1cccc(Cl)c1", "product": "NC(=O)COc1[c]ccc(Cl)c1 + [H]", "bond_dissociation_enthalpy_ev": 4.928}
{"substituent": "benzyl", "molecule": "Clc1cccc(OCCc2ccccc2)c1", "product": "Clc1cc[c]c(OCCc2ccccc2)c1 + [H]", "bond_dissociation_enthalpy_ev": 4.922}
{"substituent": "hydroxymethyl", "molecule": "OCCOc1cccc(Cl)c1", "product": "OCCOc1[c]ccc(Cl)c1 + [H]", "bond_dissociation_enthalpy_ev": 4.923}
{"substituent": "fluoro", "molecule": "FCOc1cccc(Cl)c1", "product": "FCOc1[c]ccc(Cl)c1 + [H]", "bond_dissociation_enthalpy_ev": 4.950}
{"substituent": "vinyl", "molecule": "C=CCOc1cccc(Cl)c1", "product": "C=CCOc1[c]ccc(Cl)c1 + [H]", "bond_dissociation_enthalpy_ev": 4.918}
{"substituent": "methoxycarbonyl", "molecule": "COC(=O)COc1cccc(Cl)c1", "product": "COC(=O)COc1[c]ccc(Cl)c1 + [H]", "bond_dissociation_enthalpy_ev": 4.906}
{"substituent": "methyl", "molecule": "CCOc1cccc(Cl)c1", "product": "CCOc1[c]ccc(Cl)c1 + [H]", "bond_dissociation_enthalpy_ev": 4.918}
{"substituent": "chloro", "molecule": "ClCOc1cccc(Cl)c1", "product": "ClCOc1[c]ccc(Cl)c1 + [H]", "bond_dissociation_enthalpy_ev": 4.926}
{"substituent": "isopropyl", "molecule": "CC(C)COc1cccc(Cl)c1", "product": "CC(C)COc1[c]ccc(Cl)c1 + [H]", "bond_dissociation_enthalpy_ev": 4.920}
{"substituent": "phenyl", "molecule": "Clc1cccc(OCc2ccccc2)c1", "product": "Clc1cc[c]c(OCc2ccccc2)c1 + [H]", "bond_dissociation_enthalpy_ev": 4.914}
{"substituent": "ethyl", "molecule": "CCCOc1cccc(Cl)c1", "product": "CCCOc1[c]ccc(Cl)c1 + [H]", "bond_dissociation_enthalpy_ev": 4.919}
{"substituent": "methoxy", "molecule": "COCOc1cccc(Cl)c1", "product": "COCOc1[c]ccc(Cl)c1 + [H]", "bond_dissociation_enthalpy_ev": 4.942}
{"substituent": "mercapto", "molecule": "SCOc1cccc(Cl)c1", "product": "SCOc1[c]ccc(Cl)c1 + [H]", "bond_dissociation_enthalpy_ev": 4.888}
{"substituent": "H", "molecule": "COc1cccc(Cl)c1", "product": "COc1[c]ccc(Cl)c1 + [H]", "bond_dissociation_enthalpy_ev": 4.919}
{"substituent": "trifluoromethyl", "molecule": "FC(F)(F)COc1cccc(Cl)c1", "product": "FC(F)(F)COc1[c]ccc(Cl)c1 + [H]", "bond_dissociation_enthalpy_ev": 4.922}
{"substituent": "dimethylamino", "molecule": "CN(C)COc1cccc(Cl)c1", "product": "CN(C)COc1[c]ccc(Cl)c1 + [H]", "bond_dissociation_enthalpy_ev": 4.902}
{"substituent": "cyano", "molecule": "N#CCOc1cccc(Cl)c1", "product": "N#CCOc1[c]ccc(Cl)c1 + [H]", "bond_dissociation_enthalpy_ev": 4.913}
{"substituent": "carboxy", "molecule": "O=C(O)COc1cccc(Cl)c1", "product": "O=C(O)COc1[c]ccc(Cl)c1 + [H]", "bond_dissociation_enthalpy_ev": 4.903}

{"substituent": "methoxycarbonyl", "molecule": "COC(=O)c1ccnc(C(F)(F)F)n1", "product": "COC(=O)c1c[c]nc(C(F)(F)F)n1 + [H]", "bond_dissociation_enthalpy_ev": 4.701}
{"substituent": "trifluoromethyl", "molecule": "FC(F)(F)c1ccnc(C(F)(F)F)n1", "product": "FC(F)(F)c1c[c]nc(C(F)(F)F)n1 + [H]", "bond_dissociation_enthalpy_ev": 4.706}
{"substituent": "phenyl", "molecule": "FC(F)(F)c1nccc(-c2ccccc2)n1", "product": "FC(F)(F)c1n[c]cc(-c2ccccc2)n1 + [H]", "bond_dissociation_enthalpy_ev": 4.683}
{"substituent": "hydroxy", "molecule": "Oc1ccnc(C(F)(F)F)n1", "product": "Oc1c[c]nc(C(F)(F)F)n1 + [H]", "bond_dissociation_enthalpy_ev": 4.730}
{"substituent": "dimethylamino", "molecule": "CN(C)c1ccnc(C(F)(F)F)n1", "product": "CN(C)c1c[c]nc(C(F)(F)F)n1 + [H]", "bond_dissociation_enthalpy_ev": 4.686}
{"substituent": "vinyl", "molecule": "C=Cc1ccnc(C(F)(F)F)n1", "product": "C=Cc1c[c]nc(C(F)(F)F)n1 + [H]", "bond_dissociation_enthalpy_ev": 4.679}
{"substituent": "benzyl", "molecule": "FC(F)(F)c1nccc(Cc2ccccc2)n1", "product": "FC(F)(F)c1n[c]cc(Cc2ccccc2)n1 + [H]", "bond_dissociation_enthalpy_ev": 4.685}
{"substituent": "mercapto", "molecule": "FC(F)(F)c1nccc(S)n1", "product": "FC(F)(F)c1n[c]cc(S)n1 + [H]", "bond_dissociation_enthalpy_ev": 4.699}
{"substituent": "methoxy", "molecule": "COc1ccnc(C(F)(F)F)n1", "product": "COc1c[c]nc(C(F)(F)F)n1 + [H]", "bond_dissociation_enthalpy_ev": 4.722}
{"substituent": "carbamoyl", "molecule": "NC(=O)c1ccnc(C(F)(F)F)n1", "product": "NC(=O)c1c[c]nc(C(F)(F)F)n1 + [H]", "bond_dissociation_enthalpy_ev": 4.707}
{"substituent": "H", "molecule": "FC(F)(F)c1ncccn1", "product": "FC(F)(F)c1n[c]ccn1 + [H]", "bond_dissociation_enthalpy_ev": 4.673}
{"substituent": "acetamido", "molecule": "CC(=O)Nc1ccnc(C(F)(F)F)n1", "product": "CC(=O)Nc1c[c]nc(C(F)(F)F)n1 + [H]", "bond_dissociation_enthalpy_ev": 4.717}
{"substituent": "ethynyl", "molecule": "C#Cc1ccnc(C(F)(F)F)n1", "product": "C#Cc1c[c]nc(C(F)(F)F)n1 + [H]", "bond_dissociation_enthalpy_ev": 4.691}
{"substituent": "tert-butyl", "molecule": "CC(C)(C)c1ccnc(C(F)(F)F)n1", "product": "CC(C)(C)c1c[c]nc(C(F)(F)F)n1 + [H]", "bond_dissociation_enthalpy_ev": 4.667}
{"substituent": "isopropyl", "molecule": "CC(C)c1ccnc(C(F)(F)F)n1", "product": "CC(C)c1c[c]nc(C(F)(F)F)n1 + [H]", "bond_dissociation_enthalpy_ev": 4.669}
{"substituent": "hydroxymethyl", "molecule": "OCc1ccnc(C(F)(F)F)n1", "product": "OCc1c[c]nc(C(F)(F)F)n1 + [H]", "bond_dissociation_enthalpy_ev": 4.700}
{"substituent": "amino", "molecule": "Nc1ccnc(C(F)(F)F)n1", "product": "Nc1c[c]nc(C(F)(F)F)n1 + [H]", "bond_dissociation_enthalpy_ev": 4.699}
{"substituent": "chloro", "molecule": "FC(F)(F)c1nccc(Cl)n1", "product": "FC(F)(F)c1n[c]cc(Cl)n1 + [H]", "bond_dissociation_enthalpy_ev": 4.712}
{"substituent": "nitro", "molecule": "O=[N+]([O-])c1ccnc(C(F)(F)F)n1", "product": "O=[N+]([O-])c1c[c]nc(C(F)(F)F)n1 + [H]", "bond_dissociation_enthalpy_ev": 4.745}
{"substituent": "cyclopropyl", "molecule": "FC(F)(F)c1nccc(C2CC2)n1", "product": "FC(F)(F)c1n[c]cc(C2CC2)n1 + [H]", "bond_dissociation_enthalpy_ev": 4.678}